Computed positions (Å) and forces (eV/Å, ±0.009), distorted molecules. Atoms in the order of the SMILES, hydrogens last

CS[C@@H]1COO1:

Energy above the relaxed shape: 0.151 eV

| atom | x (Å) | y (Å) | z (Å) | Fx (eV/Å) | Fy (eV/Å) | Fz (eV/Å) |
| --- | --- | --- | --- | --- | --- | --- |
| C1 | 1.760 | 0.277 | -0.277 | -0.014 | 0.018 | -0.018 |
| S2 | 1.078 | -0.721 | 1.059 | 0.074 | 0.007 | -0.036 |
| C3 | -0.647 | -0.325 | 0.882 | 1.685 | 1.721 | -2.676 |
| C4 | -1.322 | -0.374 | -0.475 | 0.046 | 0.019 | -0.035 |
| O5 | -1.630 | 1.032 | -0.371 | 0.013 | -0.001 | 0.009 |
| O6 | -0.923 | 1.096 | 0.946 | -0.021 | 0.102 | -0.004 |
| H7 | 1.573 | -0.169 | -1.251 | 0.007 | 0.002 | 0.024 |
| H8 | 1.338 | 1.278 | -0.229 | 0.010 | -0.025 | -0.002 |
| H9 | 2.832 | 0.328 | -0.110 | 0.000 | -0.001 | 0.001 |
| H10 | -1.121 | -0.819 | 1.613 | -1.782 | -1.832 | 2.732 |
| H11 | -0.670 | -0.580 | -1.322 | -0.013 | 0.003 | -0.004 |
| H12 | -2.224 | -0.980 | -0.527 | -0.005 | -0.012 | 0.006 |

C#CCCOCB(O)O:

Energy above the relaxed shape: 1.089 eV

| atom | x (Å) | y (Å) | z (Å) | Fx (eV/Å) | Fy (eV/Å) | Fz (eV/Å) |
| --- | --- | --- | --- | --- | --- | --- |
| C1 | 1.655 | -1.363 | 2.655 | -4.426 | 1.795 | -1.164 |
| C2 | 0.518 | -0.900 | 2.376 | 6.376 | -2.495 | 1.662 |
| C3 | -0.788 | -0.471 | 2.174 | -2.292 | 3.089 | -2.562 |
| C4 | -1.197 | -0.490 | 0.629 | 0.076 | -0.852 | 1.026 |
| O5 | -0.298 | 0.295 | -0.071 | 0.279 | 0.916 | -1.207 |
| C6 | -0.503 | 0.204 | -1.517 | -0.279 | 2.357 | 0.709 |
| B7 | 0.659 | 1.134 | -2.211 | -3.589 | -3.162 | 0.855 |
| O8 | 1.580 | 1.601 | -1.467 | 2.695 | 1.243 | 4.724 |
| O9 | 0.675 | 1.199 | -3.512 | -4.162 | -2.541 | -0.734 |
| H10 | 2.609 | -1.765 | 2.855 | 0.313 | -0.073 | 0.040 |
| H11 | -1.483 | -1.025 | 2.724 | -1.057 | -1.141 | 0.754 |
| H12 | -0.970 | 0.593 | 2.504 | 0.519 | -0.904 | -0.245 |
| H13 | -2.253 | -0.173 | 0.451 | 0.647 | -0.121 | 0.361 |
| H14 | -1.047 | -1.499 | 0.230 | -0.488 | -0.313 | 0.339 |
| H15 | -1.540 | 0.559 | -1.760 | 0.750 | -0.237 | 0.160 |
| H16 | -0.437 | -0.805 | -1.823 | 0.142 | -1.282 | -0.350 |
| H17 | 1.405 | 1.333 | -0.499 | 0.369 | 0.670 | -2.105 |
| H18 | 1.319 | 1.688 | -3.854 | 4.127 | 3.051 | -2.259 |

C#CC/N=C/[N+](=O)[O-]:

Energy above the relaxed shape: 0.851 eV

| atom | x (Å) | y (Å) | z (Å) | Fx (eV/Å) | Fy (eV/Å) | Fz (eV/Å) |
| --- | --- | --- | --- | --- | --- | --- |
| C1 | -2.115 | 1.775 | -1.364 | 0.268 | -1.433 | 0.550 |
| C2 | -1.514 | 0.735 | -1.099 | 0.424 | 0.426 | -1.168 |
| C3 | -0.593 | -0.499 | -0.986 | -3.510 | 2.664 | 3.678 |
| N4 | 0.606 | -0.088 | -0.314 | 0.904 | -1.021 | 0.867 |
| C5 | 0.786 | -0.618 | 0.816 | 2.489 | 2.004 | -1.637 |
| N6 | 2.178 | -0.270 | 1.539 | -5.831 | -0.910 | -2.615 |
| O7 | 2.156 | -0.761 | 2.617 | 1.754 | -0.683 | 2.861 |
| O8 | 2.874 | 0.458 | 0.944 | 2.726 | 1.389 | -0.283 |
| H9 | -2.807 | 2.595 | -1.505 | 0.581 | -0.452 | 0.102 |
| H10 | -0.457 | -0.958 | -1.883 | 0.776 | -0.935 | -2.616 |
| H11 | -1.180 | -1.174 | -0.329 | 0.263 | -0.087 | -0.478 |
| H12 | 0.200 | -1.241 | 1.422 | -0.845 | -0.965 | 0.737 |

COC(=O)[C@@H]1CC[C@H]1CCO:

Energy above the relaxed shape: 3.781 eV

| atom | x (Å) | y (Å) | z (Å) | Fx (eV/Å) | Fy (eV/Å) | Fz (eV/Å) |
| --- | --- | --- | --- | --- | --- | --- |
| C1 | 2.768 | -1.084 | -2.201 | 4.217 | 5.371 | 5.813 |
| O2 | 1.940 | -1.162 | -1.029 | 1.927 | -1.783 | 1.858 |
| C3 | 0.963 | -0.344 | -0.778 | -0.669 | 2.272 | -6.658 |
| O4 | 0.587 | 0.404 | -1.754 | 0.655 | -1.205 | 3.083 |
| C5 | 0.249 | -0.497 | 0.440 | 1.206 | -0.525 | 4.863 |
| C6 | -0.348 | -1.916 | 0.846 | 2.275 | -3.478 | -2.436 |
| C7 | -1.557 | -1.243 | 1.407 | -2.891 | -0.154 | 0.012 |
| C8 | -1.149 | 0.084 | 0.555 | -0.619 | -3.927 | -0.303 |
| C9 | -1.388 | 1.351 | 1.099 | 4.276 | 4.496 | 3.949 |
| C10 | -0.728 | 2.550 | 0.405 | 4.486 | -4.332 | -4.006 |
| O11 | -1.058 | 2.604 | -1.003 | 1.401 | -2.728 | -0.782 |
| H12 | 3.644 | -1.682 | -2.157 | 0.239 | -1.055 | 0.835 |
| H13 | 3.212 | 0.000 | -2.266 | -1.233 | -1.846 | -0.171 |
| H14 | 2.225 | -1.306 | -2.927 | -4.496 | -1.621 | -6.673 |
| H15 | 0.979 | -0.147 | 1.383 | -1.841 | -0.673 | -2.364 |
| H16 | 0.313 | -2.697 | 1.469 | -1.447 | 2.085 | -1.059 |
| H17 | -0.554 | -2.564 | -0.174 | 0.238 | 1.756 | 2.331 |
| H18 | -1.452 | -1.104 | 2.501 | -0.047 | 0.285 | -0.570 |
| H19 | -2.657 | -1.795 | 1.250 | 2.913 | 1.606 | 0.165 |
| H20 | -1.632 | 0.024 | -0.408 | -0.085 | -0.273 | -0.450 |
| H21 | -2.349 | 1.652 | 1.115 | -3.637 | 0.323 | 0.429 |
| H22 | -0.911 | 1.486 | 2.196 | -1.324 | -0.681 | -1.896 |
| H23 | -0.859 | 3.467 | 0.767 | -1.286 | 3.408 | 1.898 |
| H24 | 0.493 | 2.461 | 0.381 | -2.510 | -0.148 | 0.603 |
| H25 | -0.523 | 1.766 | -1.447 | -1.746 | 2.830 | 1.531 |

C#CCCO/C=C/C(C)=O:

Energy above the relaxed shape: 1.338 eV

| atom | x (Å) | y (Å) | z (Å) | Fx (eV/Å) | Fy (eV/Å) | Fz (eV/Å) |
| --- | --- | --- | --- | --- | --- | --- |
| C1 | 3.128 | 3.382 | 1.225 | 8.162 | 2.095 | 2.892 |
| C2 | 2.103 | 3.022 | 0.846 | -5.349 | -1.185 | -1.810 |
| C3 | 0.781 | 2.680 | 0.401 | -1.079 | 0.237 | 0.528 |
| C4 | 0.617 | 1.215 | 0.298 | 0.103 | 0.271 | -4.531 |
| O5 | -0.736 | 1.008 | -0.208 | 0.914 | -2.920 | 0.468 |
| C6 | -1.039 | -0.382 | -0.342 | 4.692 | 2.658 | 1.244 |
| C7 | -0.233 | -1.442 | -0.181 | -0.076 | -0.122 | 0.438 |
| C8 | -0.714 | -2.818 | -0.362 | 1.010 | -3.074 | -0.228 |
| C9 | -2.136 | -3.093 | -0.905 | 0.241 | 1.745 | 2.372 |
| O10 | 0.044 | -3.817 | -0.143 | -1.811 | 3.004 | -0.389 |
| H11 | 4.177 | 3.610 | 1.593 | -2.256 | -0.356 | -0.786 |
| H12 | 0.523 | 3.111 | -0.541 | 0.125 | 0.457 | -0.730 |
| H13 | -0.009 | 3.003 | 1.085 | 0.327 | 0.373 | 0.190 |
| H14 | 0.734 | 0.793 | 1.213 | 0.350 | -1.676 | 2.564 |
| H15 | 1.393 | 0.838 | -0.473 | -1.279 | 0.121 | 1.291 |
| H16 | -1.942 | -0.444 | -0.706 | -4.735 | -0.507 | -1.620 |
| H17 | 0.783 | -1.382 | 0.159 | 0.241 | 0.163 | 0.091 |
| H18 | -2.882 | -2.704 | -0.060 | 1.242 | -0.836 | -2.217 |
| H19 | -2.206 | -4.141 | -1.070 | -0.270 | -0.754 | 0.137 |
| H20 | -2.207 | -2.585 | -1.862 | -0.550 | 0.306 | 0.095 |

CC[C@@H]1N[C@H]1COC:

Energy above the relaxed shape: 0.358 eV

| atom | x (Å) | y (Å) | z (Å) | Fx (eV/Å) | Fy (eV/Å) | Fz (eV/Å) |
| --- | --- | --- | --- | --- | --- | --- |
| C1 | 0.176 | -1.411 | -2.987 | -0.458 | 0.809 | -0.354 |
| C2 | -0.848 | -0.858 | -1.977 | 0.845 | -1.830 | -0.121 |
| C3 | -0.154 | -0.382 | -0.756 | 0.992 | 1.609 | 0.304 |
| N4 | 0.307 | -1.388 | 0.234 | 0.902 | 0.137 | 0.132 |
| C5 | -0.763 | -0.457 | 0.572 | -0.550 | 0.588 | 1.100 |
| C6 | -0.489 | 0.623 | 1.644 | -2.539 | -1.022 | -0.040 |
| O7 | 0.768 | 1.110 | 1.550 | 1.841 | -0.665 | -1.156 |
| C8 | 1.101 | 2.019 | 2.519 | -1.726 | 2.650 | 0.241 |
| H9 | 0.841 | -0.607 | -3.318 | -0.067 | -0.055 | -0.027 |
| H10 | 0.792 | -2.147 | -2.506 | 0.195 | -0.504 | 0.142 |
| H11 | -0.308 | -1.828 | -3.882 | 0.164 | 0.029 | 0.363 |
| H12 | -1.458 | -0.114 | -2.434 | -0.482 | 0.666 | -0.158 |
| H13 | -1.468 | -1.702 | -1.656 | -0.226 | 0.184 | -0.152 |
| H14 | 0.544 | 0.478 | -0.878 | -0.562 | -0.703 | -0.046 |
| H15 | 1.186 | -1.015 | 0.664 | -1.019 | -0.463 | -0.495 |
| H16 | -1.775 | -0.906 | 0.638 | 0.770 | 0.273 | 0.109 |
| H17 | -1.258 | 1.411 | 1.541 | 0.225 | 0.087 | -0.203 |
| H18 | -0.688 | 0.214 | 2.651 | 0.216 | -0.225 | -0.156 |
| H19 | 0.904 | 1.664 | 3.534 | 0.512 | -0.278 | 0.035 |
| H20 | 2.093 | 2.426 | 2.340 | 0.087 | -0.465 | 0.228 |
| H21 | 0.384 | 2.912 | 2.406 | 0.880 | -0.819 | 0.252 |